Calculated isomers (gas phase, 298.15 K)

C10H10BFO2 (±0.2 kcal/mol):

isomer: relative enthalpy (kcal/mol)
C=C(/C=C\c1ccc(F)cc1)B(O)O: 1.3
C=C(/C=C/c1ccc(F)cc1)B(O)O: 0.0

C11H8N6O3S3 (±0.3 kcal/mol):

O=S(=O)(N/C(=N/O)c1cc2cnsc2cc1S)c1cncnn1: 2.9
O=S(=O)(N/C(=N\O)c1cc2cnsc2cc1S)c1cncnn1: 0.0

C11H18O2S (±0.6 kcal/mol):

O[C@@H]([C@@H]1CCCS1)[C@@]12CC[C@@H]1CCO2: 32.4
C1CO[C@@H]2CO[C@H]3SCCC[C@H]3[C@H]2C1: 20.5
O=C(O)[C@@]12CCC[C@H]1CCCSCC2: 0.0

C11H15NO (±0.2 kcal/mol):

C=C[C@@H](CC(C)=O)N/C=C/C#CC: 2.2
C=C[C@@H](CC(C)=O)N/C=C\C#CC: 0.0

C6H10ClNO2 (±0.2 kcal/mol):

CN(C)CC(=O)/C=C(/O)Cl: 12.1
CN(C)CC(=O)/C=C(\O)Cl: 0.0

C6H4F3NO (±0.2 kcal/mol):

N#CCC(=O)/C=C\C(F)(F)F: 4.7
N#CCC(=O)/C=C/C(F)(F)F: 0.0

C16H30N3O2PSSi (±0.3 kcal/mol):

CP(C)[C@@H](C[C@H]1CCCC[C@@]1(OC(N)=O)[Si](C)(C)C)c1nncs1: 6.7
CP(C)[C@@H](C[C@@H]1CCCC[C@@]1(OC(N)=O)[Si](C)(C)C)c1nncs1: 2.6
CP(C)[C@@H](C[C@@H]1CCCC[C@]1(OC(N)=O)[Si](C)(C)C)c1nncs1: 0.0

C10H19N3O3 (±0.3 kcal/mol):

CO[C@@H]1[C@@H]2CCCN[C@@H]2[C@@H](O)CN1C(N)=O: 7.2
CO[C@@H]1[C@@H]2CCCN[C@@H]2[C@H](O)CN1C(N)=O: 2.1
CO[C@@H]1[C@H]2CCCN[C@@H]2[C@@H](O)CN1C(N)=O: 1.1
CO[C@@H]1[C@@H]2CCCN[C@H]2[C@H](O)CN1C(N)=O: 0.0